Calculated reaction thermochemistry (isolated molecules, 298.15 K, machine-learned potential, ±2 kJ/mol):

reaction	ΔH (kJ/mol)
NC(=O)c1nc(F)c[nH]1 = N#Cc1nc(F)c[nH]1 + O	118.9
N#Cc1nc(F)c([N+](=O)[O-])[nH]1 + O = N#Cc1nc(F)c[nH]1 + O[N+](=O)[O-]	91.4
C#N + Cc1nc(F)c[nH]1 = N#Cc1nc(F)c[nH]1 + C	-8.7
N#Cc1nc(F)c(Cl)[nH]1 + Cl = N#Cc1nc(F)c[nH]1 + ClCl	97.6